Molecules relaxed and distorted: computed positions (Å); atoms in the order of the SMILES, hydrogens last

# C[Si](C)(C)/C=N/OC(=O)Cc1cccs1

Relaxed:
30
positions
C 3.051 -2.431 0.925
Si 1.824 -1.031 0.814
C 0.754 -0.930 2.328
C 2.689 0.587 0.487
C 0.724 -1.370 -0.681
N -0.530 -1.187 -0.540
O -1.207 -1.457 -1.771
C -2.500 -1.022 -1.787
O -3.157 -1.262 -2.760
C -2.993 -0.219 -0.606
C -2.335 1.132 -0.578
C -2.013 1.930 -1.640
C -1.398 3.152 -1.246
C -1.268 3.257 0.108
S -1.886 1.874 0.905
H 3.740 -2.272 1.756
H 2.547 -3.385 1.085
H 3.644 -2.512 0.014
H 0.215 -1.862 2.495
H 0.021 -0.130 2.226
H 1.362 -0.727 3.211
H 1.962 1.395 0.393
H 3.271 0.550 -0.434
H 3.370 0.833 1.303
H 1.102 -1.671 -1.660
H -4.069 -0.124 -0.737
H -2.788 -0.755 0.318
H -2.207 1.648 -2.665
H -1.074 3.915 -1.936
H -0.851 4.072 0.675

1189 meV higher:
30
positions
C 3.003 -2.457 0.907
Si 1.834 -1.034 0.767
C 0.765 -0.962 2.360
C 2.695 0.592 0.473
C 0.751 -1.394 -0.636
N -0.516 -1.163 -0.511
O -1.237 -1.500 -1.686
C -2.511 -1.024 -1.772
O -3.175 -1.326 -2.768
C -3.017 -0.236 -0.639
C -2.283 1.095 -0.514
C -2.008 1.894 -1.643
C -1.392 3.080 -1.207
C -1.277 3.211 0.158
S -1.908 1.856 0.968
H 3.810 -2.305 1.797
H 2.591 -3.363 1.060
H 3.543 -2.501 -0.002
H 0.188 -1.845 2.496
H 0.070 -0.171 2.262
H 1.356 -0.664 3.248
H 1.996 1.443 0.393
H 3.277 0.554 -0.445
H 3.325 0.893 1.341
H 1.189 -1.705 -1.682
H -4.078 -0.182 -0.720
H -2.731 -0.819 0.328
H -2.153 1.631 -2.673
H -1.055 3.921 -1.905
H -0.863 4.045 0.636

# N[C@@H]1C=CCC[C@@H]1Oc1ccccc1

Relaxed:
29
positions
N -0.714 -2.993 0.150
C -0.226 -2.111 -0.903
C 0.977 -2.736 -1.550
C 2.215 -2.252 -1.428
C 2.554 -1.029 -0.628
C 1.413 -0.637 0.305
C 0.108 -0.681 -0.465
O -0.996 -0.231 0.313
C -1.151 1.105 0.526
C -2.202 1.456 1.376
C -2.463 2.788 1.646
C -1.683 3.793 1.075
C -0.640 3.439 0.234
C -0.362 2.101 -0.047
H -1.480 -2.546 0.637
H 0.016 -3.166 0.829
H -1.027 -2.041 -1.644
H 0.799 -3.643 -2.115
H 3.031 -2.761 -1.928
H 2.779 -0.201 -1.309
H 3.468 -1.202 -0.058
H 1.579 0.352 0.732
H 1.349 -1.341 1.138
H 0.188 -0.071 -1.372
H -2.800 0.667 1.809
H -3.280 3.045 2.306
H -1.887 4.832 1.288
H -0.024 4.206 -0.215
H 0.459 1.858 -0.702

2883 meV higher:
29
positions
N -0.714 -2.993 0.150
C -0.226 -2.111 -0.903
C 0.977 -2.736 -1.550
C 2.215 -2.252 -1.428
C 2.554 -1.029 -0.628
C 1.413 -0.637 0.305
C 0.108 -0.681 -0.465
O -0.996 -0.231 0.313
C -1.151 1.105 0.526
C -2.202 1.456 1.376
C -2.218 2.711 1.449
C -1.683 3.793 1.075
C -0.640 3.439 0.234
C -0.362 2.101 -0.047
H -1.480 -2.546 0.637
H 0.016 -3.166 0.829
H -1.027 -2.041 -1.644
H 0.799 -3.643 -2.115
H 3.031 -2.761 -1.928
H 2.779 -0.201 -1.309
H 3.468 -1.202 -0.058
H 1.579 0.352 0.732
H 1.349 -1.341 1.138
H 0.188 -0.071 -1.372
H -2.800 0.667 1.809
H -3.280 3.045 2.306
H -1.887 4.832 1.288
H -0.024 4.206 -0.215
H 0.459 1.858 -0.702

# CP(C)/N=C/C=C\Br

Relaxed:
17
positions
C 1.800 1.335 1.294
P 0.460 0.097 1.431
C -0.828 1.177 2.153
N -0.088 0.184 -0.228
C -0.216 -0.934 -0.835
C -0.666 -0.963 -2.221
C -0.842 -2.060 -2.963
Br -0.543 -3.815 -2.358
H 2.639 0.911 0.743
H 1.449 2.232 0.784
H 2.144 1.594 2.295
H -0.943 2.088 1.567
H -1.778 0.646 2.186
H -0.544 1.431 3.174
H -0.001 -1.894 -0.357
H -0.869 -0.003 -2.678
H -1.174 -2.026 -3.987

253 meV higher:
17
positions
C 1.783 1.347 1.270
P 0.438 0.077 1.428
C -0.858 1.179 2.164
N -0.082 0.184 -0.241
C -0.227 -0.923 -0.832
C -0.655 -0.923 -2.196
C -0.868 -2.068 -2.966
Br -0.517 -3.815 -2.347
H 2.617 0.931 0.725
H 1.469 2.245 0.782
H 2.120 1.559 2.313
H -0.952 2.106 1.584
H -1.811 0.623 2.200
H -0.563 1.440 3.210
H 0.023 -1.901 -0.377
H -0.855 -0.039 -2.698
H -1.176 -2.026 -3.985

# C=C[C@@H](C)O/C=C\C(C)=O

9795 meV higher:
22
positions
C 0.505 -0.397 3.398
C -0.354 -0.212 2.129
C 0.064 -0.973 0.964
C -1.002 -2.069 0.610
O -0.082 -0.100 -0.135
C 1.033 0.763 -0.122
C 0.963 1.597 -1.265
C 0.400 1.578 -2.308
C -0.944 1.012 -2.626
O 0.702 2.660 -3.241
H -0.018 0.359 4.116
H 1.296 -0.706 3.283
H -1.349 0.175 2.130
H 0.954 -1.307 0.900
H -0.986 -2.872 1.250
H -0.757 -2.695 -0.232
H -1.884 -1.707 0.474
H 1.672 0.873 0.548
H 1.818 2.325 -1.260
H -1.607 0.951 -1.887
H -1.133 1.197 -3.788
H -0.330 -0.101 -2.668

Relaxed:
22
positions
C 0.431 -0.211 3.234
C -0.347 -0.282 2.156
C 0.011 -1.058 0.929
C -0.996 -2.143 0.615
O 0.025 -0.193 -0.225
C 1.015 0.720 -0.238
C 1.221 1.604 -1.227
C 0.452 1.789 -2.469
C -0.737 0.910 -2.755
O 0.793 2.656 -3.254
H 0.134 0.344 4.112
H 1.387 -0.718 3.266
H -1.302 0.233 2.127
H 1.008 -1.489 1.046
H -1.036 -2.858 1.434
H -0.718 -2.661 -0.300
H -1.985 -1.706 0.483
H 1.669 0.711 0.627
H 2.058 2.277 -1.109
H -1.483 1.015 -1.967
H -1.158 1.197 -3.714
H -0.441 -0.138 -2.766

# CC/C(C)=C/CC(C)=O

1608 meV higher:
23
positions
C 1.159 -2.248 -1.590
C 0.291 -1.024 -1.958
C -0.371 -0.314 -0.759
C -1.199 0.917 -1.260
C -0.285 -0.680 0.461
C -0.866 -0.068 1.700
C 0.259 0.788 2.412
C 0.595 2.196 1.765
O 0.866 0.319 3.391
H 1.558 -2.598 -2.466
H 0.596 -2.888 -1.175
H 1.936 -1.920 -0.913
H 0.905 -0.278 -2.462
H -0.494 -1.311 -2.599
H -0.615 1.531 -1.730
H -1.704 1.429 -0.453
H -2.014 0.489 -1.910
H 0.381 -1.527 0.742
H -1.176 -0.749 2.357
H -1.635 0.645 1.432
H 0.743 2.127 0.716
H -0.309 2.743 1.886
H 1.478 2.598 2.323

Relaxed:
23
positions
C 1.143 -2.214 -1.578
C 0.279 -1.016 -1.937
C -0.390 -0.297 -0.793
C -1.231 0.866 -1.230
C -0.227 -0.676 0.481
C -0.818 -0.028 1.703
C 0.245 0.799 2.407
C 0.565 2.138 1.793
O 0.813 0.392 3.395
H 1.571 -2.650 -2.478
H 0.560 -2.986 -1.078
H 1.964 -1.931 -0.920
H 0.880 -0.285 -2.486
H -0.502 -1.329 -2.637
H -0.609 1.612 -1.730
H -1.750 1.357 -0.411
H -1.977 0.540 -1.958
H 0.419 -1.519 0.691
H -1.156 -0.789 2.404
H -1.660 0.612 1.445
H 0.759 2.027 0.727
H -0.298 2.797 1.899
H 1.423 2.579 2.289

# CS(=O)(=O)/C=C/C(N)=O

6412 meV higher:
16
positions
C 2.666 -0.780 0.432
S 1.754 0.087 -0.828
O 1.492 -0.824 -1.710
O 2.461 1.244 -1.038
C 0.122 0.455 0.134
C -1.026 0.046 -0.362
C -2.031 0.481 0.350
N -3.298 -0.032 -0.269
O -2.156 1.155 1.365
H 2.657 -0.060 1.589
H 2.115 -1.521 0.869
H 3.553 -1.126 0.027
H 0.363 1.348 0.892
H -1.081 -0.683 -1.101
H -4.070 0.543 0.240
H -3.391 -0.396 -0.946

Relaxed:
16
positions
C 2.614 -0.776 0.564
S 1.721 0.094 -0.684
O 1.388 -0.833 -1.726
O 2.435 1.297 -0.984
C 0.239 0.550 0.144
C -0.932 0.082 -0.275
C -2.191 0.526 0.398
N -3.325 0.061 -0.181
O -2.188 1.229 1.389
H 2.773 -0.114 1.412
H 2.057 -1.663 0.849
H 3.566 -1.047 0.113
H 0.322 1.254 0.961
H -0.968 -0.609 -1.108
H -4.206 0.378 0.182
H -3.305 -0.431 -1.053

# C#C[C@@H]1NC(=O)[C@H]1S

Relaxed:
13
positions
C 0.347 -0.409 2.840
C 0.008 -0.072 1.733
C -0.387 0.332 0.392
N -1.086 -0.688 -0.393
C -0.140 -0.797 -1.379
O -0.062 -1.465 -2.369
C 0.732 0.280 -0.700
S 1.127 1.755 -1.630
H 0.645 -0.706 3.815
H -0.908 1.289 0.413
H -1.881 -1.263 -0.170
H 1.667 -0.123 -0.316
H -0.062 1.867 -2.235

3913 meV higher:
13
positions
C 0.293 -0.376 2.961
C 0.084 -0.072 1.761
C -0.385 0.287 0.492
N -0.911 -0.800 -0.462
C -0.244 -0.785 -1.405
O -0.139 -1.362 -2.321
C 0.815 0.247 -0.731
S 1.236 1.808 -1.666
H 0.764 -0.702 3.801
H -0.913 1.233 0.446
H -1.927 -1.273 -0.120
H 1.739 -0.159 -0.311
H -0.172 1.873 -2.231